## Calculated conformers (gas phase, atoms numbered as in the SMILES, hydrogens last, ±0.1 kcal/mol)

### C=CCSCC=O

conformer	shape	relative energy (kcal/mol)
1	C1-C2-C3-S4 -110°; C2-C3-S4-C5 67°; C3-S4-C5-C6 70°; S4-C5-C6-O7 -103°	0.00
2	C1-C2-C3-S4 -113°; C2-C3-S4-C5 59°; C3-S4-C5-C6 64°; S4-C5-C6-O7 -6°	2.13
3	C1-C2-C3-S4 112°; C2-C3-S4-C5 165°; C3-S4-C5-C6 -71°; S4-C5-C6-O7 104°	2.18
4	C1-C2-C3-S4 -107°; C2-C3-S4-C5 -66°; C3-S4-C5-C6 -65°; S4-C5-C6-O7 103°	2.26
5	C1-C2-C3-S4 115°; C2-C3-S4-C5 173°; C3-S4-C5-C6 69°; S4-C5-C6-O7 -105°	2.33

### C=CCSCCC#N

conformer	shape	relative energy (kcal/mol)
1	C1-C2-C3-S4 115°; C2-C3-S4-C5 -58°; C3-S4-C5-C6 -85°; S4-C5-C6-C7 70°	0.00
2	C1-C2-C3-S4 -115°; C2-C3-S4-C5 60°; C3-S4-C5-C6 71°; S4-C5-C6-C7 179°	0.57
3	C1-C2-C3-S4 -116°; C2-C3-S4-C5 62°; C3-S4-C5-C6 -95°; S4-C5-C6-C7 -179°	1.13
4	C1-C2-C3-S4 117°; C2-C3-S4-C5 -59°; C3-S4-C5-C6 -67°; S4-C5-C6-C7 -62°	1.34
5	C1-C2-C3-S4 -113°; C2-C3-S4-C5 66°; C3-S4-C5-C6 -178°; S4-C5-C6-C7 -180°	1.43

### C=CCSCCOC

conformer	shape	relative energy (kcal/mol)
1	C1-C2-C3-S4 -114°; C2-C3-S4-C5 62°; C3-S4-C5-C6 75°; S4-C5-C6-O7 178°; C5-C6-O7-C8 179°	0.00
2	C1-C2-C3-S4 -117°; C2-C3-S4-C5 62°; C3-S4-C5-C6 -98°; S4-C5-C6-O7 -178°; C5-C6-O7-C8 -178°	0.60
3	C1-C2-C3-S4 -113°; C2-C3-S4-C5 67°; C3-S4-C5-C6 180°; S4-C5-C6-O7 -178°; C5-C6-O7-C8 179°	1.03
4	C1-C2-C3-S4 -116°; C2-C3-S4-C5 -108°; C3-S4-C5-C6 76°; S4-C5-C6-O7 -69°; C5-C6-O7-C8 177°	1.51
5	C1-C2-C3-S4 107°; C2-C3-S4-C5 54°; C3-S4-C5-C6 69°; S4-C5-C6-O7 -72°; C5-C6-O7-C8 -180°	1.54